Deprotonation enthalpy by substituent (computed, gas phase, 298.15 K, ±2 kJ/mol)

substituent      molecule                  product                      deprotonation enthalpy (kJ/mol)
acetyl           C#CCNC(=O)C(N)C(C)=O      C#CCNC(=O)[C-](N)C(C)=O      1429.0
methoxycarbonyl  C#CCNC(=O)C(N)C(=O)OC     C#CCNC(=O)[C-](N)C(=O)OC     1441.4
methylsulfonyl   C#CCNC(=O)C(N)S(C)(=O)=O  C#CCNC(=O)[C-](N)S(C)(=O)=O  1446.9
vinyl            C#CCNC(=O)C(N)C=C         C#CCNC(=O)[C-](N)C=C         1483.4
chloro           C#CCNC(=O)C(N)Cl          C#CCNC(=O)[C-](N)Cl          1532.6
benzyl           C#CCNC(=O)C(N)Cc1ccccc1   C#CCNC(=O)[C-](N)Cc1ccccc1   1542.7
acetoxy          C#CCNC(=O)C(N)OC(C)=O     C#CCNC(=O)[C-](N)OC(C)=O     1549.9
ethyl            C#CCNC(=O)C(N)CC          C#CCNC(=O)[C-](N)CC          1560.7